Conformers (calculated, gas phase, atoms numbered as in the SMILES, hydrogens last, ±0.4 kJ/mol):

CC(=O)c1cc(O[C@@H]2C[C@H](/C=N/O)N[C@@H]2CN)c([N+](=O)[O-])cn1

conformer  shape                                                                                                                               ΔE (kJ/mol)
1          C1-C2-C4-C5 -179°; C5-C6-O7-C8 -26°; C6-O7-C8-C9 -64°; C9-C10-C11-N12 -48°; C11-N12-O13-H33 174°; hydrogen bond O13-H···O20 2.06 Å  0.00
2          C1-C2-C4-C5 174°; C5-C6-O7-C8 0°; C6-O7-C8-C9 -160°; C9-C10-C11-N12 -104°; C11-N12-O13-H33 -163°; hydrogen bond N14-H···N12 2.16 Å  4.24
3          C1-C2-C4-C5 179°; C5-C6-O7-C8 -13°; C6-O7-C8-C9 -71°; C9-C10-C11-N12 117°; C11-N12-O13-H33 -179°                                    6.38
4          C1-C2-C4-C5 -180°; C5-C6-O7-C8 -2°; C6-O7-C8-C9 -76°; C9-C10-C11-N12 123°; C11-N12-O13-H33 -180°                                    7.51
5          C1-C2-C4-C5 -179°; C5-C6-O7-C8 0°; C6-O7-C8-C9 -74°; C9-C10-C11-N12 123°; C11-N12-O13-H33 -180°; hydrogen bond N17-H···O20 2.25 Å   8.59

CCc1ncc(S(N)(=O)=O)o1

conformer  shape                                                   ΔE (kJ/mol)
1          C1-C2-C3-N4 -3°; C5-C6-S7-N8 -117°; C6-S7-N8-H18 -71°   0.00
2          C1-C2-C3-N4 113°; C5-C6-S7-N8 117°; C6-S7-N8-H18 -106°  0.55
3          C1-C2-C3-N4 111°; C5-C6-S7-N8 -118°; C6-S7-N8-H18 105°  0.72
4          C1-C2-C3-N4 63°; C5-C6-S7-N8 113°; C6-S7-N8-H18 -63°    2.68
5          C1-C2-C3-N4 113°; C5-C6-S7-N8 -4°; C6-S7-N8-H18 -112°   6.15

C#C[C@@H]1C=CCC[C@@H]1N

conformer  shape               ΔE (kJ/mol)
1          C7-C8-N9-H19 -68°   0.00
2          C7-C8-N9-H19 177°   0.08
3          C7-C8-N9-H19 66°    4.36
4          C7-C8-N9-H19 -177°  9.54
5          C7-C8-N9-H19 -65°   12.01

CS[C@@H]1CCC[C@@H](SC)O1

conformer  shape                                                                     ΔE (kJ/mol)
1          C1-S2-C3-C4 -177°; C6-C7-S8-C9 61°; S2 on C3 axial; S8 on C7 equatorial   0.00
2          C1-S2-C3-C4 -178°; C6-C7-S8-C9 -75°; S2 on C3 axial; S8 on C7 equatorial  7.92
3          C1-S2-C3-C4 -171°; C6-C7-S8-C9 -171°                                      9.26
4          C1-S2-C3-C4 -76°; C6-C7-S8-C9 -174°; S2 on C3 axial; S8 on C7 equatorial  10.71
5          C1-S2-C3-C4 -72°; C6-C7-S8-C9 60°; S2 on C3 axial; S8 on C7 equatorial    16.50

C/C=C/C=C\C=O

conformer  shape                               ΔE (kJ/mol)
1          C2-C3-C4-C5 180°; C4-C5-C6-O7 180°  0.00
2          C2-C3-C4-C5 43°; C4-C5-C6-O7 -171°  12.64
3          C2-C3-C4-C5 25°; C4-C5-C6-O7 -20°   23.53

C/C=C\C=C/C=O

conformer  shape                                ΔE (kJ/mol)
1          C2-C3-C4-C5 -180°; C4-C5-C6-O7 180°  0.00
2          C2-C3-C4-C5 -180°; C4-C5-C6-O7 0°    3.15
3          C2-C3-C4-C5 52°; C4-C5-C6-O7 -173°   9.00
4          C2-C3-C4-C5 50°; C4-C5-C6-O7 -3°     21.36